Conformers, calculated (gas phase, atoms numbered as in the SMILES, hydrogens last, ±0.1 kcal/mol)

**NC(=O)CN(C=O)CCl**

conformer: shape | ΔE (kcal/mol)
1: H10-N1-C2-O3 170°; N1-C2-C4-N5 78°; C2-C4-N5-C6 -89°; C4-N5-C6-O7 5°; C4-N5-C8-Cl9 76°; hydrogen bond N1-H···O7 2.15 Å | 0.00
2: H10-N1-C2-O3 0°; N1-C2-C4-N5 60°; C2-C4-N5-C6 -83°; C4-N5-C6-O7 -1°; C4-N5-C8-Cl9 -78°; hydrogen bond N1-H···O7 2.10 Å | 1.09
3: H10-N1-C2-O3 9°; N1-C2-C4-N5 -9°; C2-C4-N5-C6 -73°; C4-N5-C6-O7 176°; C4-N5-C8-Cl9 -82° | 2.62
4: H10-N1-C2-O3 -171°; N1-C2-C4-N5 -170°; C2-C4-N5-C6 -120°; C4-N5-C6-O7 -174°; C4-N5-C8-Cl9 69° | 2.88

**NC(=O)CN(C=O)Cc1ccc(N)cc1**

1: H16-N1-C2-O3 -7°; N1-C2-C4-N5 -77°; C2-C4-N5-C6 86°; C4-N5-C6-O7 0°; C4-N5-C8-C9 -62°; hydrogen bond N1-H···O7 2.11 Å | 0.00
2: H16-N1-C2-O3 -169°; N1-C2-C4-N5 -77°; C2-C4-N5-C6 86°; C4-N5-C6-O7 0°; C4-N5-C8-C9 -65°; hydrogen bond N1-H···O7 2.10 Å | 0.06
3: H16-N1-C2-O3 4°; N1-C2-C4-N5 -56°; C2-C4-N5-C6 83°; C4-N5-C6-O7 -2°; C4-N5-C8-C9 61°; hydrogen bond N1-H···O7 2.03 Å | 0.53
4: H16-N1-C2-O3 -3°; N1-C2-C4-N5 54°; C2-C4-N5-C6 -84°; C4-N5-C6-O7 2°; C4-N5-C8-C9 -70°; hydrogen bond N1-H···O7 2.05 Å | 0.75